**Calculated acidities (isolated molecules, 298.15 K, ±0.5 kcal/mol)**

[N-]=[N+]=Cc1ncccc1C(N)=O

ion formed	atom	deprotonation enthalpy (kcal/mol)
[N-]=[N+]=Cc1ncccc1C([NH-])=O	N	345.4

[N-]=[N+]=Cc1ncccc1O

ion formed	atom	deprotonation enthalpy (kcal/mol)
[N-]=[N+]=Cc1ncccc1[O-]	O	336.8

[N-]=[N+]=NC(=O)c1ncccc1O

ion formed	atom	deprotonation enthalpy (kcal/mol)
[N-]=[N+]=NC(=O)c1ncccc1[O-]	O	339.6